**Reaction energies (calculated, isolated molecules, 298.15 K, from a machine-learned potential, ±0.9 kcal/mol)**

reaction: ΔH (kcal/mol)
CC(=O)Oc1cccc(N(C)C)c1S(C)(=O)=O + O -> CC(=O)O + CN(C)c1cccc(O)c1S(C)(=O)=O: -8.2